# Conformers (computed, gas phase, atoms numbered as in the SMILES, hydrogens last, ±0.4 kJ/mol)

## C[S@@](=O)C[C@@H](F)c1ccccc1

| conformer | shape | energy above the lowest (kJ/mol) |
| --- | --- | --- |
| 1 | C1-S2-C4-C5 -66°; S2-C4-C5-F6 82°; C4-C5-C7-C8 84° | 0.00 |
| 2 | C1-S2-C4-C5 -168°; S2-C4-C5-F6 177°; C4-C5-C7-C8 96° | 0.18 |
| 3 | C1-S2-C4-C5 97°; S2-C4-C5-F6 175°; C4-C5-C7-C8 100° | 6.92 |
| 4 | C1-S2-C4-C5 76°; S2-C4-C5-F6 -74°; C4-C5-C7-C8 66° | 8.52 |
| 5 | C1-S2-C4-C5 57°; S2-C4-C5-F6 53°; C4-C5-C7-C8 100° | 9.32 |

## CC(=O)C[C@@H]1N[C@H]1CC#N

| conformer | shape | energy above the lowest (kJ/mol) |
| --- | --- | --- |
| 1 | C1-C2-C4-C5 171°; C2-C4-C5-N6 149°; N6-C7-C8-C9 36° | 0.00 |
| 2 | C1-C2-C4-C5 176°; C2-C4-C5-N6 157°; N6-C7-C8-C9 -86° | 4.32 |
| 3 | C1-C2-C4-C5 167°; C2-C4-C5-N6 -87°; N6-C7-C8-C9 160° | 5.11 |
| 4 | C1-C2-C4-C5 -64°; C2-C4-C5-N6 -65°; N6-C7-C8-C9 154° | 5.77 |

## CC(=O)N[C@@H]1[C@@H]2CCC[C@H]2C[C@H]1/N=N/C1CC1

| conformer | shape | energy above the lowest (kJ/mol) |
| --- | --- | --- |
| 1 | C1-C2-N4-C5 -177°; C2-N4-C5-C6 -86°; C11-C12-N13-N14 -117°; N13-N14-C15-C16 -147° | 0.00 |
| 2 | C1-C2-N4-C5 177°; C2-N4-C5-C6 63°; C11-C12-N13-N14 -122°; N13-N14-C15-C16 146° | 5.77 |
| 3 | C1-C2-N4-C5 10°; C2-N4-C5-C6 -170°; C11-C12-N13-N14 -124°; N13-N14-C15-C16 146° | 6.66 |
| 4 | C1-C2-N4-C5 180°; C2-N4-C5-C6 -166°; C11-C12-N13-N14 -108°; N13-N14-C15-C16 37° | 9.18 |
| 5 | C1-C2-N4-C5 9°; C2-N4-C5-C6 -169°; C11-C12-N13-N14 83°; N13-N14-C15-C16 146° | 12.87 |

## C=C(CC)CO/C=C\OC

| conformer | shape | energy above the lowest (kJ/mol) |
| --- | --- | --- |
| 1 | C1-C2-C3-C4 -3°; C1-C2-C5-O6 -14°; C2-C5-O6-C7 -74°; C5-O6-C7-C8 -1°; C7-C8-O9-C10 134° | 0.00 |
| 2 | C1-C2-C3-C4 122°; C1-C2-C5-O6 138°; C2-C5-O6-C7 -64°; C5-O6-C7-C8 -26°; C7-C8-O9-C10 147° | 0.87 |
| 3 | C1-C2-C3-C4 2°; C1-C2-C5-O6 129°; C2-C5-O6-C7 -66°; C5-O6-C7-C8 165°; C7-C8-O9-C10 -12° | 1.59 |
| 4 | C1-C2-C3-C4 120°; C1-C2-C5-O6 16°; C2-C5-O6-C7 73°; C5-O6-C7-C8 2°; C7-C8-O9-C10 -135° | 2.02 |
| 5 | C1-C2-C3-C4 123°; C1-C2-C5-O6 132°; C2-C5-O6-C7 173°; C5-O6-C7-C8 147°; C7-C8-O9-C10 -12° | 3.76 |

## C#C[C@@]1(OC(F)(F)F)CCC[C@@H](C=O)CC1

| conformer | shape | energy above the lowest (kJ/mol) |
| --- | --- | --- |
| 1 | C2-C3-O4-C5 -40°; C3-O4-C5-F6 79°; C11-C12-C13-O14 7° | 0.00 |
| 2 | C2-C3-O4-C5 -42°; C3-O4-C5-F6 -40°; C11-C12-C13-O14 124° | 0.04 |
| 3 | C2-C3-O4-C5 -75°; C3-O4-C5-F6 -81°; C11-C12-C13-O14 3° | 0.67 |
| 4 | C2-C3-O4-C5 41°; C3-O4-C5-F6 -78°; C11-C12-C13-O14 123° | 2.23 |
| 5 | C2-C3-O4-C5 76°; C3-O4-C5-F6 -162°; C11-C12-C13-O14 1° | 2.93 |

## CSc1ccc(S)nc1

| conformer | shape | energy above the lowest (kJ/mol) |
| --- | --- | --- |
| 1 | C1-S2-C3-C4 -79°; C5-C6-S7-H15 180° | 0.00 |
| 2 | C1-S2-C3-C4 -86°; C5-C6-S7-H15 180° | 0.00 |
| 3 | C1-S2-C3-C4 139°; C5-C6-S7-H15 1° | 5.25 |

16
CSc1ccc(S)nc1 conformer 1, 0.00 kJ/mol
C -1.641 -2.471 0.364
S -1.530 -1.519 -1.170
C -0.420 -0.251 -0.642
C -0.852 0.831 0.128
C 0.059 1.798 0.505
C 1.386 1.657 0.086
S 2.553 2.887 0.560
N 1.817 0.640 -0.656
C 0.922 -0.290 -1.005
H -2.332 -3.289 0.174
H -2.030 -1.855 1.170
H -0.668 -2.873 0.634
H -1.891 0.907 0.418
H -0.239 2.649 1.102
H 3.574 2.288 -0.060
H 1.293 -1.109 -1.608

16
CSc1ccc(S)nc1 conformer 2, 0.00 kJ/mol
C 0.768 2.769 0.833
S -0.388 2.368 -0.499
C -0.340 0.605 -0.406
C 0.633 -0.138 -1.077
C 0.616 -1.517 -0.981
C -0.389 -2.114 -0.213
S -0.423 -3.869 -0.088
N -1.330 -1.425 0.429
C -1.296 -0.093 0.326
H 0.842 3.854 0.865
H 1.749 2.349 0.629
H 0.394 2.403 1.785
H 1.386 0.367 -1.666
H 1.351 -2.124 -1.489
H -1.501 -3.884 0.701
H -2.073 0.449 0.850

16
CSc1ccc(S)nc1 conformer 3, 5.25 kJ/mol
C -2.248 0.855 1.956
S -1.398 -0.732 1.833
C -0.338 -0.450 0.454
C 0.976 -0.918 0.493
C 1.796 -0.737 -0.606
C 1.277 -0.067 -1.716
S 2.212 0.257 -3.174
N 0.028 0.389 -1.771
C -0.758 0.186 -0.712
H -2.808 0.823 2.888
H -2.942 1.007 1.135
H -1.526 1.666 1.996
H 1.347 -1.410 1.381
H 2.817 -1.089 -0.597
H 3.336 -0.335 -2.757
H -1.771 0.554 -0.804